Calculated bond lengths and angles (gas phase, atoms numbered as in the SMILES, hydrogens last):

**CNC#Cc1cccc([P@@](C)[C@@H](S)C(N)=O)c1**

| bond | length (Å) |
| --- | --- |
| C1-N2 | 1.460 |
| N2-C3 | 1.346 |
| C3#C4 | 1.211 |
| C4-C5 | 1.426 |
| C5:C6 | 1.400 |
| C6:C7 | 1.389 |
| C7:C8 | 1.390 |
| C8:C9 | 1.401 |
| C9-P10 | 1.830 |
| P10-C11 | 1.829 |
| P10-C12 | 1.880 |
| C12-S13 | 1.813 |
| C12-C14 | 1.518 |
| C14-N15 | 1.360 |
| C14=O16 | 1.218 |
| C9:C17 | 1.393 |
| C17:C5 | 1.402 |

| angle | value (degrees) |
| --- | --- |
| C1-N2-C3 | 116.9 |
| N2-C3-C4 | 177.0 |
| C3-C4-C5 | 178.6 |
| C4-C5-C6 | 120.7 |
| C4-C5-C17 | 120.2 |
| C6-C5-C17 | 119.1 |
| C5-C6-C7 | 120.1 |
| C6-C7-C8 | 120.3 |
| C7-C8-C9 | 120.4 |
| C8-C9-P10 | 116.5 |
| C8-C9-C17 | 118.9 |
| P10-C9-C17 | 124.5 |
| C9-P10-C11 | 102.7 |
| C9-P10-C12 | 99.0 |

**CN/C(=C/C(C)=O)[C@@H]1C[C@H]2COC[C@@H]2CN1CN**

| bond | length (Å) |
| --- | --- |
| C1-N2 | 1.441 |
| N2-C3 | 1.354 |
| C3=C4 | 1.365 |
| C4-C5 | 1.458 |
| C5-C6 | 1.512 |
| C5=O7 | 1.227 |
| C3-C8 | 1.516 |
| C8-C9 | 1.555 |
| C9-C10 | 1.517 |
| C10-C11 | 1.516 |
| C11-O12 | 1.429 |
| O12-C13 | 1.434 |
| C13-C14 | 1.519 |
| C14-C15 | 1.512 |
| C15-N16 | 1.484 |
| N16-C17 | 1.460 |
| C17-N18 | 1.458 |
| N16-C8 | 1.478 |
| C14-C10 | 1.517 |

| angle | value (degrees) |
| --- | --- |
| C1-N2-C3 | 122.8 |
| N2-C3-C4 | 122.4 |
| N2-C3-C8 | 112.6 |
| C4-C3-C8 | 124.9 |
| C3-C4-C5 | 126.7 |
| C4-C5-C6 | 114.9 |
| C4-C5-O7 | 125.3 |
| C6-C5-O7 | 119.7 |
| C3-C8-C9 | 107.9 |
| C3-C8-N16 | 108.2 |
| C9-C8-N16 | 112.1 |
| C8-C9-C10 | 110.9 |
| C9-C10-C11 | 118.5 |
| C9-C10-C14 | 109.5 |

**CN/C(=C/C(C)=O)[C@@H]1C[C@H]2COC[C@H]2CN1CN**

| bond | length (Å) |
| --- | --- |
| C1-N2 | 1.438 |
| N2-C3 | 1.345 |
| C3=C4 | 1.370 |
| C4-C5 | 1.450 |
| C5-C6 | 1.515 |
| C5=O7 | 1.228 |
| C3-C8 | 1.524 |
| C8-C9 | 1.534 |
| C9-C10 | 1.522 |
| C10-C11 | 1.529 |
| C11-O12 | 1.419 |
| O12-C13 | 1.419 |
| C13-C14 | 1.534 |
| C14-C15 | 1.520 |
| C15-N16 | 1.458 |
| N16-C17 | 1.453 |
| C17-N18 | 1.451 |
| N16-C8 | 1.474 |
| C14-C10 | 1.553 |

| angle | value (degrees) |
| --- | --- |
| C1-N2-C3 | 123.9 |
| N2-C3-C4 | 122.5 |
| N2-C3-C8 | 113.8 |
| C4-C3-C8 | 123.7 |
| C3-C4-C5 | 125.1 |
| C4-C5-C6 | 115.3 |
| C4-C5-O7 | 124.9 |
| C6-C5-O7 | 119.8 |
| C3-C8-C9 | 110.5 |
| C3-C8-N16 | 109.6 |
| C9-C8-N16 | 111.2 |
| C8-C9-C10 | 112.7 |
| C9-C10-C11 | 111.1 |
| C9-C10-C14 | 110.7 |

**CN/C(=C/[C@@H]1CCCC[C@H](CO)C1)c1ccccc1**

| bond | length (Å) |
| --- | --- |
| C1-N2 | 1.445 |
| N2-C3 | 1.398 |
| C3=C4 | 1.347 |
| C4-C5 | 1.502 |
| C5-C6 | 1.535 |
| C6-C7 | 1.531 |
| C7-C8 | 1.530 |
| C8-C9 | 1.529 |
| C9-C10 | 1.527 |
| C10-C11 | 1.524 |
| C11-O12 | 1.420 |
| C10-C13 | 1.531 |
| C3-C14 | 1.484 |
| C14:C15 | 1.396 |
| C15:C16 | 1.390 |
| C16:C17 | 1.391 |
| C17:C18 | 1.391 |
| C18:C19 | 1.390 |
| C13-C5 | 1.541 |
| C19:C14 | 1.397 |

| angle | value (degrees) |
| --- | --- |
| C1-N2-C3 | 119.0 |
| N2-C3-C4 | 123.6 |
| N2-C3-C14 | 112.8 |
| C4-C3-C14 | 123.6 |
| C3-C4-C5 | 125.6 |
| C4-C5-C6 | 109.0 |
| C4-C5-C13 | 112.2 |
| C6-C5-C13 | 112.9 |
| C5-C6-C7 | 115.8 |
| C6-C7-C8 | 115.4 |
| C7-C8-C9 | 113.2 |
| C8-C9-C10 | 116.7 |
| C9-C10-C11 | 110.3 |
| C9-C10-C13 | 114.4 |

**CN/C(=C\[C@@H]1CCCC[C@@H](CO)C1)c1ccccc1**

| bond | length (Å) |
| --- | --- |
| C1-N2 | 1.460 |
| N2-C3 | 1.406 |
| C3=C4 | 1.347 |
| C4-C5 | 1.505 |
| C5-C6 | 1.533 |
| C6-C7 | 1.529 |
| C7-C8 | 1.530 |
| C8-C9 | 1.529 |
| C9-C10 | 1.532 |
| C10-C11 | 1.518 |
| C11-O12 | 1.425 |
| C10-C13 | 1.533 |
| C3-C14 | 1.482 |
| C14:C15 | 1.398 |
| C15:C16 | 1.389 |
| C16:C17 | 1.392 |
| C17:C18 | 1.391 |
| C18:C19 | 1.390 |
| C13-C5 | 1.541 |
| C19:C14 | 1.396 |

| angle | value (degrees) |
| --- | --- |
| C1-N2-C3 | 116.5 |
| N2-C3-C4 | 123.2 |
| N2-C3-C14 | 115.4 |
| C4-C3-C14 | 121.3 |
| C3-C4-C5 | 125.1 |
| C4-C5-C6 | 110.5 |
| C4-C5-C13 | 112.1 |
| C6-C5-C13 | 113.9 |
| C5-C6-C7 | 116.6 |
| C6-C7-C8 | 113.0 |
| C7-C8-C9 | 115.4 |
| C8-C9-C10 | 115.7 |
| C9-C10-C11 | 109.9 |
| C9-C10-C13 | 114.2 |